# (Ag2S)2 clusters (±0.05 eV), computed

isomer  shape  neighbours per atom  relative energy (eV)
A       long   2.0                  0.0
B       long   2.3                  0.2
C       long   1.7                  0.3

Isomer A (Å):
Ag (1.04, 0.42, -3.07); Ag (0.93, 2.72, -1.12); Ag (-0.54, 2.84, 1.50); S (1.31, 1.52, 1.05); Ag (-0.45, 0.51, -0.44); S (-0.82, 1.72, -2.61)

Neighbours:
Ag: 2 with 1 S, 2 with 2 S
S: 2 with 3 Ag

Isomer B (Å):
6
Ag4S2
Ag      0.903     -3.894      1.816
Ag      0.917     -2.354     -0.571
S       2.856     -2.349      1.135
Ag      5.159     -2.273      1.218
S      -0.959     -2.516      1.003
Ag      0.771     -1.059      1.954

Neighbours:
Ag: 3 with 2 S, 1 with 1 S
S: 1 with 4 Ag, 1 with 3 Ag

Isomer C (Å):
S (-0.60, -3.18, 2.33); Ag (-0.26, -0.50, -1.34); S (-0.60, 1.07, 0.36); Ag (1.34, -2.20, 3.06); Ag (-1.02, -1.10, 1.39); Ag (1.39, 0.01, 1.25)

Neighbours:
Ag: 3 with 1 S, 1 with 2 S
S: 1 with 2 Ag, 1 with 3 Ag

---

# (MgSiO3)2 clusters (machine-learned potential, ±0.5 kcal/mol)

isomer  shape      neighbours per atom  relative energy (kcal/mol)
A       flattened  2.8                  0
B       flattened  2.8                  4
C       long       2.4                  36
D       flat       2.4                  37
E       compact    2.8                  39
F       long       2.4                  41

Isomer A (Å):
10
Mg2Si2O6
Si     -0.655      1.677      1.251
O       0.079     -1.307     -0.134
Mg     -1.101      2.454     -1.092
O      -1.565      0.833      0.054
Si     -0.144      0.173     -0.669
O      -0.153      1.019     -2.015
Mg      0.299     -0.604      1.674
O       0.766      1.017      0.528
O      -0.876      3.157      0.715
O      -0.647      0.832      2.597

Neighbours:
Mg: 2 with 3 O
O: 4 with 1 Mg and 1 Si, 2 with 1 Mg and 2 Si
Si: 2 with 4 O

Isomer B (Å):
O (-2.26, 0.28, -1.62); O (-0.41, 2.61, -1.66); Mg (-1.26, -1.22, -0.92); Si (0.42, 0.08, 0.41); O (-0.89, 1.12, 0.49); O (1.76, 0.92, 0.58); Si (-1.10, 1.27, -1.17); O (-0.09, -1.41, 0.62); O (0.28, 0.17, -1.35); Mg (1.29, 1.98, -0.97)

Neighbours:
Mg: 2 with 3 O
O: 4 with 1 Mg and 1 Si, 1 with 2 Si, 1 with 2 Mg and 2 Si
Si: 2 with 4 O

Isomer C (Å):
Si (0.92, 2.23, 0.35); O (1.09, 3.67, -0.10); O (1.02, -0.90, 2.18); O (-0.30, 1.70, 1.25); Si (0.21, -1.98, 1.30); O (-1.30, -1.69, 1.53); Mg (2.16, -0.68, 0.52); Mg (-0.70, 0.16, 2.11); O (1.94, 1.04, -0.00); O (1.18, -2.42, 0.16)

Neighbours:
Mg: 2 with 3 O
O: 4 with 1 Mg and 1 Si, 1 with 1 Si, 1 with 2 Mg and 1 Si
Si: 2 with 3 O